## Calculated vibrations (isolated molecules, harmonic)

### CCO[C@@H]1COO[C@]1(C(=O)Nc1nn[nH]n1)N(C)C, C9H16N6O4

Vibrational wavenumbers, cm⁻¹: 16, 25, 38, 53, 74, 106, 112, 122, 154, 187, 204, 220, 229, 238, 252, 278, 304, 316, 339, 362, 368, 374, 441, 455, 460, 570, 573, 581, 635, 708, 723, 745, 755, 772, 798, 823, 864, 875, 889, 938, 964, 986, 1016, 1025, 1053, 1070, 1074, 1083, 1108, 1124, 1149, 1157, 1161, 1184, 1186, 1192, 1199, 1228, 1262, 1271, 1277, 1315, 1318, 1334, 1354, 1369, 1398, 1414, 1443, 1459, 1470, 1477, 1492, 1493, 1502, 1506, 1509, 1519, 1524, 1528, 1568, 1609, 1784, 2989, 3005, 3008, 3020, 3048, 3052, 3093, 3098, 3099, 3130, 3133, 3142, 3142, 3186, 3595, 3665
Zero-point energy: 176.6 kcal/mol
Entropy at 298.15 K (vibrations below 60 cm^-1 counted as 60): 581.7 J/(mol K)
Rotational constants (GHz): 0.681, 0.225, 0.209

### CCO[C@@H]1CS1, C4H8OS

Vibrational wavenumbers, cm⁻¹: 77, 110, 186, 249, 331, 459, 480, 641, 672, 827, 864, 926, 960, 1032, 1069, 1106, 1140, 1185, 1192, 1252, 1310, 1374, 1411, 1444, 1485, 1494, 1510, 1530, 3005, 3049, 3052, 3127, 3133, 3140, 3140, 3238
Zero-point energy: 73.2 kcal/mol
Entropy at 298.15 K (vibrations below 60 cm^-1 counted as 60): 347.5 J/(mol K)
Rotational constants (GHz): 7.544, 1.525, 1.375

### CCO[C@@H]1CS[C@@H](Cc2ccnnn2)C1, C10H15N3OS

Vibrational wavenumbers, cm⁻¹: 33, 50, 56, 67, 89, 109, 117, 205, 221, 242, 262, 326, 339, 359, 388, 391, 468, 514, 518, 581, 635, 684, 716, 769, 808, 822, 838, 861, 888, 901, 904, 921, 955, 976, 1006, 1017, 1039, 1058, 1070, 1101, 1113, 1136, 1157, 1162, 1167, 1186, 1190, 1232, 1254, 1259, 1277, 1292, 1312, 1329, 1339, 1368, 1389, 1396, 1410, 1434, 1448, 1480, 1484, 1493, 1500, 1508, 1532, 1577, 1616, 3000, 3012, 3040, 3050, 3051, 3054, 3072, 3085, 3106, 3116, 3131, 3135, 3137, 3196, 3222
Zero-point energy: 155.5 kcal/mol
Entropy at 298.15 K (vibrations below 60 cm^-1 counted as 60): 509.8 J/(mol K)
Rotational constants (GHz): 0.621, 0.493, 0.339

### CCO[C@@H]1CS[C@H](Cc2ccnnn2)C1, C10H15N3OS

Vibrational wavenumbers, cm⁻¹: 43, 58, 68, 93, 114, 128, 131, 202, 220, 240, 274, 321, 340, 368, 385, 411, 463, 505, 536, 638, 670, 685, 714, 766, 806, 820, 830, 840, 863, 883, 907, 934, 972, 984, 995, 1004, 1027, 1042, 1064, 1102, 1109, 1124, 1150, 1156, 1168, 1192, 1195, 1242, 1263, 1269, 1277, 1304, 1318, 1338, 1342, 1355, 1382, 1402, 1413, 1439, 1444, 1471, 1484, 1486, 1493, 1509, 1533, 1580, 1620, 2990, 2996, 3044, 3047, 3052, 3053, 3067, 3074, 3102, 3108, 3126, 3138, 3149, 3196, 3226
Zero-point energy: 155.6 kcal/mol
Entropy at 298.15 K (vibrations below 60 cm^-1 counted as 60): 499.2 J/(mol K)
Rotational constants (GHz): 0.761, 0.526, 0.401

### CCO[C@@H]1CS[C@@H]1NOCCO, C7H15NO3S

Vibrational wavenumbers, cm⁻¹: 51, 78, 91, 111, 125, 141, 165, 212, 244, 257, 285, 306, 306, 379, 408, 420, 559, 585, 638, 657, 713, 754, 830, 853, 889, 897, 902, 916, 954, 1021, 1059, 1076, 1089, 1118, 1136, 1140, 1144, 1162, 1186, 1197, 1206, 1231, 1266, 1296, 1314, 1317, 1369, 1377, 1398, 1413, 1420, 1442, 1451, 1460, 1486, 1489, 1499, 1503, 1516, 1529, 2991, 3008, 3026, 3045, 3050, 3064, 3067, 3089, 3097, 3111, 3128, 3146, 3171, 3410, 3684
Zero-point energy: 144.6 kcal/mol
Entropy at 298.15 K (vibrations below 60 cm^-1 counted as 60): 475.2 J/(mol K)
Rotational constants (GHz): 0.996, 0.653, 0.479

### CCO[C@@H]1CS[C@H]1NOCCO, C7H15NO3S

Vibrational wavenumbers, cm⁻¹: 35, 50, 69, 98, 111, 129, 137, 186, 220, 236, 254, 305, 338, 418, 428, 452, 471, 538, 562, 641, 705, 743, 821, 825, 871, 886, 896, 917, 982, 1020, 1070, 1074, 1082, 1118, 1126, 1138, 1146, 1159, 1165, 1189, 1199, 1220, 1247, 1293, 1309, 1311, 1368, 1392, 1400, 1414, 1418, 1437, 1449, 1464, 1478, 1492, 1493, 1500, 1509, 1533, 2995, 3028, 3032, 3036, 3052, 3053, 3079, 3081, 3091, 3116, 3133, 3138, 3152, 3459, 3749
Zero-point energy: 144.0 kcal/mol
Entropy at 298.15 K (vibrations below 60 cm^-1 counted as 60): 488.6 J/(mol K)
Rotational constants (GHz): 1.410, 0.435, 0.379